Bond strengths, calculated (gas phase, 298.15 K, ±0.5 kcal/mol)

**N#Cc1nccc(Cc2ccccc2)n1**

| bond | radicals formed | bond dissociation enthalpy (kcal/mol) |
| --- | --- | --- |
| C-H | N#Cc1nccc([CH]c2ccccc2)n1 + [H] | 81.8 |
| C-C | N#Cc1n[c]ccn1 + [CH2]c1ccccc1 | 89.3 |
| C-C | [CH2]c1ccnc(C#N)n1 + [c]1ccccc1 | 93.2 |
| C-H | N#Cc1n[c]cc(Cc2ccccc2)n1 + [H] | 107.6 |
| C-H | N#Cc1nccc(Cc2[c]cccc2)n1 + [H] | 112.5 |
| C-H | N#Cc1nccc(Cc2c[c]ccc2)n1 + [H] | 112.8 |
| C-H | N#Cc1nccc(Cc2cc[c]cc2)n1 + [H] | 113.1 |
| C-H | N#Cc1nc[c]c(Cc2ccccc2)n1 + [H] | 114.8 |
| C-C | [C]#N + [c]1nccc(Cc2ccccc2)n1 | 125.1 |

**CSc1cc(Br)c(SC)o1**

| bond | radicals formed | bond dissociation enthalpy (kcal/mol) |
| --- | --- | --- |
| C-S | CSc1cc(Br)c([S])o1 + [CH3] | 57.5 |
| C-S | [CH3] + CSc1oc([S])cc1Br | 57.8 |
| C-Br | CSc1[c]cc(SC)o1 + [Br] | 86.5 |
| C-S | C[S] + CSc1o[c]cc1Br | 93.3 |
| C-S | CSc1cc(Br)[c]o1 + C[S] | 95.4 |
| C-H | [CH2]Sc1oc(SC)cc1Br + [H] | 95.9 |
| C-H | [CH2]Sc1cc(Br)c(SC)o1 + [H] | 95.9 |
| C-H | CSc1[c]c(Br)c(SC)o1 + [H] | 121.1 |

**CCNc1cccc([N+](=O)[O-])c1**

| bond | radicals formed | bond dissociation enthalpy (kcal/mol) |
| --- | --- | --- |
| C-N | CCNc1c[c]ccc1 + O=[N+][O-] | 74.4 |
| C-N | [CH2]C + [NH]c1cccc([N+](=O)[O-])c1 | 75.6 |
| C-C | [CH3] + [CH2]Nc1cccc([N+](=O)[O-])c1 | 82.0 |
| N-H | CC[N]c1cccc([N+](=O)[O-])c1 + [H] | 90.3 |
| C-H | C[CH]Nc1cccc([N+](=O)[O-])c1 + [H] | 91.3 |
| C-H | [CH2]CNc1cccc([N+](=O)[O-])c1 + [H] | 102.2 |
| C-N | CC[NH] + O=[N+]([O-])c1c[c]ccc1 | 102.4 |
| C-H | CCNc1c[c]cc([N+](=O)[O-])c1 + [H] | 113.1 |
| C-H | CCNc1[c]ccc([N+](=O)[O-])c1 + [H] | 113.4 |
| C-H | CCNc1[c]c([N+](=O)[O-])ccc1 + [H] | 115.5 |
| C-H | CCNc1cc[c]c([N+](=O)[O-])c1 + [H] | 116.5 |

**C=CCCOCOCCl**

| bond | radicals formed | bond dissociation enthalpy (kcal/mol) |
| --- | --- | --- |
| C-C | [CH2]C=C + [CH2]OCOCCl | 73.5 |
| C-Cl | [CH2]OCOCCC=C + [Cl] | 84.1 |
| C-O | C=CCCOC[O] + [CH2]Cl | 85.6 |
| C-O | [CH2]CC=C + [O]COCCl | 85.8 |
| C-O | [CH2]OCCC=C + [O]CCl | 88.9 |
| C-H | C=C[CH]COCOCCl + [H] | 89.3 |
| C-O | C=CCC[O] + [CH2]OCCl | 90.6 |
| C-H | C=CC[CH]OCOCCl + [H] | 96.1 |
| C-H | C=CCCOCO[CH]Cl + [H] | 98.7 |
| C-H | C=CCCO[CH]OCCl + [H] | 98.7 |
| C-C | [CH]=C + [CH2]COCOCCl | 101.2 |
| C-H | C=[C]CCOCOCCl + [H] | 108.0 |
| C-H | [CH]=CCCOCOCCl + [H] | 111.1 |